Conformers of CS(=O)(=O)[C@H]1CCCSCC1 (computed, gas phase, atoms numbered as in the SMILES, hydrogens last, from a machine-learned potential, ±0.1 kcal/mol)

| conformer | shape | relative energy (kcal/mol) |
| --- | --- | --- |
| 1 | C1-S2-C5-C6 65° | 0.00 |
| 2 | C1-S2-C5-C6 172° | 0.11 |
| 3 | C1-S2-C5-C6 169° | 0.89 |
| 4 | C1-S2-C5-C6 176° | 1.51 |
| 5 | C1-S2-C5-C6 55° | 1.55 |